Proton affinities (computed, isolated molecules, 298.15 K, ±2 kJ/mol)

CC(CCC(=O)O)C(F)(F)F:

ion formed: atom; proton affinity (kJ/mol)
CC(CCC(O)=[OH+])C(F)(F)F: O; 808

C#Cc1cccc(NCN)c1:

C#Cc1cccc([NH2+]CN)c1: N; 923
C#Cc1cccc(NC[NH3+])c1: N; 913